# Conformers, computed (isolated molecules, atoms numbered as in the SMILES, hydrogens last, ±0.4 kJ/mol)

## O=C1OC[C@@H](B(O)O)[C@H]1CCl

conformer	shape	ΔE (kJ/mol)
1	C4-C5-B6-O7 -1°; C5-B6-O7-H15 -179°; C5-B6-O8-H16 -2°; C5-C9-C10-Cl11 -65°	0.0
2	C4-C5-B6-O7 33°; C5-B6-O7-H15 178°; C5-B6-O8-H16 -5°; C5-C9-C10-Cl11 -76°	6.8
3	C4-C5-B6-O7 -12°; C5-B6-O7-H15 -178°; C5-B6-O8-H16 1°; C5-C9-C10-Cl11 49°	9.9

19
O=C1OC[C@@H](B(O)O)[C@H]1CCl conformer 1, 0.0 kJ/mol
O -0.6845 -2.5615 -1.1804
C -0.1353 -1.8225 -0.4148
O 1.1750 -1.8951 -0.1236
C 1.5258 -0.8786 0.8373
C 0.4483 0.2020 0.7083
B 0.8143 1.3262 -0.3585
O 2.0017 1.2292 -1.0115
O 0.0184 2.3968 -0.6241
C -0.7657 -0.6790 0.3693
C -1.9187 -0.0919 -0.4076
Cl -2.7262 1.1963 0.5447
H 2.5225 -0.5349 0.5854
H 1.5272 -1.3390 1.8260
H 0.2946 0.6952 1.6705
H 2.1379 1.9609 -1.6181
H -0.8108 2.4024 -0.1368
H -1.1595 -1.1204 1.2902
H -1.5991 0.3636 -1.3406
H -2.6659 -0.8497 -0.6159

19
O=C1OC[C@@H](B(O)O)[C@H]1CCl conformer 2, 6.8 kJ/mol
O 2.1741 -1.2041 2.1560
C 1.5813 -0.4734 1.4168
O 2.1263 0.6400 0.8872
C 1.2128 1.2396 -0.0507
C -0.1818 0.7375 0.3300
B -1.2181 0.7959 -0.8693
O -0.7351 0.5952 -2.1251
O -2.5379 1.0996 -0.7237
C 0.1512 -0.6476 0.9102
C 0.1462 -1.8021 -0.0794
Cl -1.5283 -2.2683 -0.4883
H 1.3209 2.3165 0.0346
H 1.4978 0.9271 -1.0540
H -0.5413 1.3511 1.1604
H -1.4308 0.6175 -2.7865
H -2.8151 1.2071 0.1855
H -0.4787 -0.9170 1.7551
H 0.6223 -2.6751 0.3560
H 0.6343 -1.5395 -1.0150

19
O=C1OC[C@@H](B(O)O)[C@H]1CCl conformer 3, 9.9 kJ/mol
O -0.3514 0.0893 3.2200
C -0.1753 0.4325 2.0866
O 0.5158 1.5317 1.7454
C 0.7014 1.6014 0.3186
C -0.3628 0.6892 -0.3009
B 0.0345 0.0990 -1.7129
O 1.1076 0.6286 -2.3514
O -0.6888 -0.8660 -2.3579
C -0.6851 -0.2888 0.8413
C -0.0849 -1.6827 0.7829
Cl 1.6709 -1.6296 0.4593
H 0.5902 2.6417 0.0292
H 1.7106 1.2677 0.0930
H -1.2627 1.2939 -0.4561
H 1.2504 0.2338 -3.2148
H -1.4693 -1.1553 -1.8871
H -1.7598 -0.4230 0.9775
H -0.5213 -2.2814 -0.0110
H -0.2198 -2.1821 1.7380

## C=C[C@@H](O/C=C/CO)SC

conformer	shape	ΔE (kJ/mol)
1	C1-C2-C3-O4 -5°; C2-C3-O4-C5 -161°; C3-O4-C5-C6 -2°; C5-C6-C7-O8 116°; C6-C7-O8-H19 -49°	0.0
2	C1-C2-C3-O4 -7°; C2-C3-O4-C5 -170°; C3-O4-C5-C6 172°; C5-C6-C7-O8 116°; C6-C7-O8-H19 170°	6.5
3	C1-C2-C3-O4 134°; C2-C3-O4-C5 -161°; C3-O4-C5-C6 -2°; C5-C6-C7-O8 117°; C6-C7-O8-H19 -49°	7.5
4	C1-C2-C3-O4 124°; C2-C3-O4-C5 -75°; C3-O4-C5-C6 177°; C5-C6-C7-O8 116°; C6-C7-O8-H19 -50°	10.7
5	C1-C2-C3-O4 135°; C2-C3-O4-C5 -83°; C3-O4-C5-C6 6°; C5-C6-C7-O8 115°; C6-C7-O8-H19 169°	12.3

## C=C[C@@H](O/C=C\CO)SC

conformer	shape	ΔE (kJ/mol)
1	C1-C2-C3-O4 -4°; C2-C3-O4-C5 -173°; C3-O4-C5-C6 -159°; C5-C6-C7-O8 35°; C6-C7-O8-H19 -46°	0.0
2	C1-C2-C3-O4 -7°; C2-C3-O4-C5 -168°; C3-O4-C5-C6 163°; C5-C6-C7-O8 -136°; C6-C7-O8-H19 -175°	6.0
3	C1-C2-C3-O4 -140°; C2-C3-O4-C5 66°; C3-O4-C5-C6 161°; C5-C6-C7-O8 -35°; C6-C7-O8-H19 48°	6.4
4	C1-C2-C3-O4 -9°; C2-C3-O4-C5 -79°; C3-O4-C5-C6 174°; C5-C6-C7-O8 -122°; C6-C7-O8-H19 57°	9.0
5	C1-C2-C3-O4 123°; C2-C3-O4-C5 -73°; C3-O4-C5-C6 -174°; C5-C6-C7-O8 -118°; C6-C7-O8-H19 56°	10.9

## OCCO/N=C/c1ccsn1

conformer	shape	ΔE (kJ/mol)
1	H12-O1-C2-C3 45°; O1-C2-C3-O4 -78°; C2-C3-O4-N5 65°; C3-O4-N5-C6 178°; N5-C6-C7-C8 3°; hydrogen bond O1-H···N5 2.08 Å	0.0
2	H12-O1-C2-C3 53°; O1-C2-C3-O4 -60°; C2-C3-O4-N5 -76°; C3-O4-N5-C6 178°; N5-C6-C7-C8 1°	1.4
3	H12-O1-C2-C3 -56°; O1-C2-C3-O4 65°; C2-C3-O4-N5 -174°; C3-O4-N5-C6 -180°; N5-C6-C7-C8 0°	2.5
4	H12-O1-C2-C3 179°; O1-C2-C3-O4 178°; C2-C3-O4-N5 75°; C3-O4-N5-C6 -178°; N5-C6-C7-C8 0°	9.5
5	H12-O1-C2-C3 -74°; O1-C2-C3-O4 -178°; C2-C3-O4-N5 -76°; C3-O4-N5-C6 178°; N5-C6-C7-C8 1°	9.7

19
OCCO/N=C/c1ccsn1 conformer 1, 0.0 kJ/mol
O 1.6982 1.9689 -0.3252
C 1.2460 2.0954 -1.6586
C -0.2558 1.9794 -1.7923
O -0.7241 0.6291 -1.7250
N -0.4609 0.1063 -0.4672
C -0.8971 -1.0912 -0.3654
C -0.7112 -1.8173 0.8844
C -0.1213 -1.3040 2.0724
C -0.1103 -2.2671 3.0403
S -0.8106 -3.6881 2.4214
N -1.1244 -3.0752 0.9345
H 1.2190 1.2230 0.0503
H 1.7168 1.3523 -2.3102
H 1.5505 3.0847 -1.9993
H -0.5740 2.3111 -2.7787
H -0.7543 2.5764 -1.0271
H -1.4023 -1.5862 -1.1881
H 0.2515 -0.2995 2.1857
H 0.2641 -2.1978 4.0481

19
OCCO/N=C/c1ccsn1 conformer 2, 1.4 kJ/mol
O 2.6631 2.2948 0.7120
C 2.1327 1.9310 -0.5478
C 0.6968 2.3741 -0.6899
O -0.1233 1.7671 0.3125
N -0.3514 0.4409 -0.0379
C -1.0537 -0.1487 0.8532
C -1.4141 -1.5481 0.6613
C -1.0388 -2.3609 -0.4438
C -1.5516 -3.6168 -0.2928
S -2.4329 -3.6893 1.1606
N -2.1573 -2.1312 1.5897
H 2.0586 1.9585 1.3784
H 2.1987 0.8517 -0.7067
H 2.7418 2.4273 -1.3018
H 0.3008 2.1333 -1.6764
H 0.6094 3.4419 -0.5014
H -1.3943 0.3602 1.7490
H -0.4364 -2.0208 -1.2694
H -1.4480 -4.4648 -0.9488

19
OCCO/N=C/c1ccsn1 conformer 3, 2.5 kJ/mol
O 2.6285 -0.9772 -2.8239
C 2.0498 -2.0342 -2.0850
C 1.4933 -1.5639 -0.7664
O 0.4266 -0.6704 -1.0859
N -0.0525 -0.0976 0.0833
C -1.0149 0.7065 -0.1647
C -1.6554 1.4065 0.9421
C -1.3061 1.2868 2.3156
C -2.1172 2.0818 3.0728
S -3.2152 2.8902 2.0549
N -2.6560 2.2283 0.6630
H 1.9547 -0.3013 -2.9275
H 2.8418 -2.7570 -1.8995
H 1.2611 -2.5294 -2.6583
H 1.1096 -2.4014 -0.1808
H 2.2509 -1.0296 -0.1935
H -1.3741 0.8849 -1.1731
H -0.5142 0.6576 2.6857
H -2.1107 2.2193 4.1413

19
OCCO/N=C/c1ccsn1 conformer 4, 9.5 kJ/mol
O -3.2550 -1.2231 -2.0490
C -2.0301 -1.3967 -1.3545
C -2.2845 -0.9548 0.0687
O -1.1266 -1.1383 0.8756
N -0.2071 -0.1435 0.5734
C 0.8688 -0.2992 1.2467
C 1.9541 0.6591 1.0786
C 1.9421 1.7880 0.2130
C 3.1256 2.4612 0.3089
S 4.1294 1.6686 1.4310
N 3.0592 0.4781 1.7858
H -3.1263 -1.4726 -2.9641
H -1.2335 -0.7868 -1.7856
H -1.7118 -2.4423 -1.3568
H -2.5953 0.0887 0.0956
H -3.0547 -1.5727 0.5243
H 1.0009 -1.1226 1.9409
H 1.1126 2.0569 -0.4191
H 3.4323 3.3521 -0.2135